Conformers of CN(CO)c1c(O)cccc1/C=N\O, calculated (gas phase, atoms numbered as in the SMILES, hydrogens last, ±0.004 eV):

| conformer | shape | energy above the lowest (eV) |
| --- | --- | --- |
| 1 | C1-N2-C3-O4 -60°; N2-C3-O4-H20 -68°; C1-N2-C5-C6 -135°; C5-C6-O7-H21 7°; C10-C11-C12-N13 -80°; hydrogen bond O4-H···O14 2.00 Å | 0.000 |
| 2 | C1-N2-C3-O4 -66°; N2-C3-O4-H20 -156°; C1-N2-C5-C6 64°; C5-C6-O7-H21 28°; C10-C11-C12-N13 33°; hydrogen bond O7-H···O4 1.78 Å | 0.047 |
| 3 | C1-N2-C3-O4 -63°; N2-C3-O4-H20 -170°; C1-N2-C5-C6 86°; C5-C6-O7-H21 14°; C10-C11-C12-N13 -30°; hydrogen bond O7-H···O4 1.73 Å | 0.062 |